Acidities (computed, gas phase, 298.15 K, from a machine-learned potential, ±2 kJ/mol):

CN(CN)C(=O)CS(C)(=O)=O

ion formed: atom | deprotonation enthalpy (kJ/mol)
CN(CN)C(=O)[CH-]S(C)(=O)=O: C | 1446
[CH2-]S(=O)(=O)CC(=O)N(C)CN: C | 1508
CN(C[NH-])C(=O)CS(C)(=O)=O: N | 1554

CN(CO)C(=O)CBr

CN(C[O-])C(=O)CBr: O | 1482
CN(CO)C(=O)[CH-]Br: C | 1497

CN(CO)C(=O)CC#N

CN(CO)C(=O)[CH-]C#N: C | 1422
CN(C[O-])C(=O)CC#N: O | 1463

CN(CO)C(=O)CC(C)(C)C

CN(C[O-])C(=O)CC(C)(C)C: O | 1503
CN(CO)C(=O)[CH-]C(C)(C)C: C | 1523